## Geometry, computed (gas phase, Å, at the energy minimum)

22
C8H9NO4
N -0.4155 0.3670 1.4690
C -1.1567 1.5035 1.7007
O 1.0768 -1.9555 2.2272
C -1.3462 1.8240 3.1596
C -0.0580 -0.1027 0.2259
O 0.8926 -1.4613 -1.2893
H -0.4618 2.3457 3.5245
O 1.6854 -0.2555 -3.8833
C 1.2454 -2.1299 1.0254
H -0.2492 0.3147 -3.8314
H -1.4836 0.9260 3.7584
H 2.2454 -0.9535 -3.5366
C 0.2628 -0.4557 -1.9419
H -0.8976 1.2900 -1.3157
H -0.0754 -0.1905 2.2418
O -1.5924 2.1926 0.8026
H -0.0187 -1.4378 -3.7976
C 0.6980 -1.2393 0.0493
H 1.8271 -2.9827 0.6460
H -2.2051 2.4777 3.2636
C -0.3376 0.4073 -1.0741
C 0.3641 -0.4841 -3.4243

Structure: CC(=O)Nc1cc(CO)oc1C=O

25
C9H11NO4
C 0.2658 -2.4485 1.3557
C 0.2312 0.8315 -0.4220
C 1.2581 3.3366 0.9332
H 1.1634 4.3877 2.7756
H -1.8635 -2.1054 -3.5864
H -1.8652 -3.6873 -2.7950
C -1.7256 -2.0804 -1.4112
H 0.0689 1.5577 -1.1932
H 1.1663 -2.6316 1.9396
O 1.2214 2.1020 1.5141
C 1.8131 4.3299 1.9048
C 0.7420 1.0445 0.8117
O 0.7972 -0.0816 1.5447
H 0.1936 -3.1933 0.5679
C -0.0476 -0.5815 -0.4430
H -3.2990 -2.6707 -2.7029
H -0.6067 -2.5632 1.9977
H -0.3082 -1.0356 -2.4443
C -2.2135 -2.6586 -2.7173
O 0.8923 3.5576 -0.1850
H 1.8810 5.2985 1.4240
H 2.7938 4.0047 2.2444
O -2.2489 -2.3416 -0.3476
N -0.6231 -1.2722 -1.5212
C 0.3131 -1.0991 0.7558

Structure: CC(=O)Nc1cc(OC(C)=O)oc1C

27
C9H12N2O4
H -0.6688 -1.1256 4.0792
H -0.3648 -1.1480 -3.0561
C -1.1788 1.9423 0.3168
H -1.4431 0.0357 2.3745
O -1.8647 4.1963 -1.2619
H 0.8815 -0.3512 4.4529
H 0.4684 -1.7520 -0.1735
C 0.5308 -0.5044 2.3691
H 2.4798 -0.4252 -0.6622
H -1.3623 -1.9790 -1.8592
N -0.6196 -0.0113 1.8024
N -1.3134 3.2599 -1.8299
H 1.9424 -0.1873 -2.3373
C 0.4653 -1.1103 -1.0546
H -1.6266 2.6323 1.0083
C -0.9836 2.1400 -1.0085
H 0.8592 -1.9977 3.8386
C 0.3705 -1.0298 3.7729
C -0.1837 0.1584 -0.6328
O -1.0290 3.2057 -3.0158
O -0.3817 1.0982 -1.6016
C -0.6532 0.6387 0.5587
H 2.3792 -1.8012 -1.7707
C 1.9121 -0.8607 -1.4808
H 0.1286 -2.7271 -2.4417
O 1.5926 -0.5156 1.7831
C -0.3370 -1.7810 -2.1698

Structure: CC(=O)Nc1cc([N+](=O)[O-])oc1C(C)C